Bond strengths, calculated (gas phase, 298.15 K, some bonds left out, from a machine-learned potential, ±2 kJ/mol)

O=C(O)CNC(=O)NCO:

bond: radicals formed; bond dissociation enthalpy (kJ/mol)
C-O: O=[C]CNC(=O)NCO + [OH] (hydroxyl radical); 459
C-C: O=[C]O + [CH2]NC(=O)NCO; 360
C-N: [CH2]C(=O)O + [NH]C(=O)NCO; 367
C-N: [NH]CC(=O)O + O=[C]NCO; 403
C-N: O=[C]NCC(=O)O + [NH]CO; 404
C-N: [NH]C(=O)NCC(=O)O + [CH2]O; 394
C-O: [CH2]NC(=O)NCC(=O)O + [OH] (hydroxyl radical); 393
O-H: [O]C(=O)CNC(=O)NCO + [H] (hydrogen atom); 464
C-H: O=C(O)[CH]NC(=O)NCO + [H] (hydrogen atom); 356
N-H: O=C(O)C[N]C(=O)NCO + [H] (hydrogen atom); 441
N-H: O=C(O)CNC(=O)[N]CO + [H] (hydrogen atom); 437
C-H: O=C(O)CNC(=O)N[CH]O + [H] (hydrogen atom); 398
O-H: [O]CNC(=O)NCC(=O)O + [H] (hydrogen atom); 450

O=Cc1cscc1Cc1ccccc1:

C-C: [CH]=O (formyl radical) + [c]1cscc1Cc1ccccc1; 428
C-C: O=Cc1[c]csc1 + [CH2]c1ccccc1 (benzyl radical); 400
C-C: [CH2]c1cscc1C=O + [c]1ccccc1 (phenyl radical); 385
C-H: O=[C]c1cscc1Cc1ccccc1 + [H] (hydrogen atom); 378
C-H: O=Cc1[c]scc1Cc1ccccc1 + [H] (hydrogen atom); 493
C-H: O=Cc1cs[c]c1Cc1ccccc1 + [H] (hydrogen atom); 495
C-H: O=Cc1cscc1[CH]c1ccccc1 + [H] (hydrogen atom); 350
C-H: O=Cc1cscc1Cc1[c]cccc1 + [H] (hydrogen atom); 472
C-H: O=Cc1cscc1Cc1c[c]ccc1 + [H] (hydrogen atom); 471
C-H: O=Cc1cscc1Cc1cc[c]cc1 + [H] (hydrogen atom); 473

NC(C=O)C(=O)O:

C-N: [NH2] (amino radical) + O=C[CH]C(=O)O; 334
C-C: N[CH]C(=O)O + [CH]=O (formyl radical); 269
C-C: N[CH]C=O + O=[C]O; 285
C-O: NC([C]=O)C=O + [OH] (hydroxyl radical); 466
N-H: [NH]C(C=O)C(=O)O + [H] (hydrogen atom); 433
C-H: N[C](C=O)C(=O)O + [H] (hydrogen atom); 298
C-H: NC([C]=O)C(=O)O + [H] (hydrogen atom); 388

COC(C)N=O:

C-O: C[O] (methoxy radical) + C[CH]N=O; 240
C-C: CO[CH]N=O + [CH3] (methyl radical); 258
C-N: C[CH]OC + [N]=O; 158
C-H: [CH2]OC(C)N=O + [H] (hydrogen atom); 407
C-H: CO[C](C)N=O + [H] (hydrogen atom); 284